Proton affinities, calculated (isolated molecules, 298.15 K, from a machine-learned potential, ±0.6 kcal/mol)

CC(=O)Oc1cccc([N+](=O)[O-])c1C(C)(C)C

{"ion_formed": "CC(=[OH+])Oc1cccc([N+](=O)[O-])c1C(C)(C)C", "atom": "O", "proton_affinity_kcal_per_mol": 195.6}
{"ion_formed": "CC(=O)[OH+]c1cccc([N+](=O)[O-])c1C(C)(C)C", "atom": "O", "proton_affinity_kcal_per_mol": 179.2}

CC(=O)Oc1cccc([N+](=O)[O-])c1N

{"ion_formed": "CC(=O)Oc1cccc([N+](=O)[O-])c1[NH3+]", "atom": "N", "proton_affinity_kcal_per_mol": 210.0}

CC(=O)c1c(C=O)cccc1CO

{"ion_formed": "CC(=[OH+])c1c(C=O)cccc1CO", "atom": "O", "proton_affinity_kcal_per_mol": 211.9}

CC(=O)c1cccc(-c2ccccc2)c1N

{"ion_formed": "CC(=O)c1cccc(-c2ccccc2)c1[NH3+]", "atom": "N", "proton_affinity_kcal_per_mol": 221.0}

CC(=O)c1cccc(Br)c1[N+](=O)[O-]

{"ion_formed": "CC(=[OH+])c1cccc(Br)c1[N+](=O)[O-]", "atom": "O", "proton_affinity_kcal_per_mol": 199.2}

CC(=O)c1cccc(C(=O)O)c1CO

{"ion_formed": "CC(=[OH+])c1cccc(C(=O)O)c1CO", "atom": "O", "proton_affinity_kcal_per_mol": 213.0}
{"ion_formed": "CC(=O)c1cccc(C(=O)O)c1C[OH2+]", "atom": "O", "proton_affinity_kcal_per_mol": 212.5}
{"ion_formed": "CC(=O)c1cccc(C(O)=[OH+])c1CO", "atom": "O", "proton_affinity_kcal_per_mol": 211.9}

CC(=O)c1cccc(C(C)(C)C)c1S(C)(=O)=O

{"ion_formed": "CC(=O)c1cccc(C(C)(C)C)c1S(C)(=O)=[OH+]", "atom": "O", "proton_affinity_kcal_per_mol": 202.9}

CC(=O)c1cccc(C(C)C)c1C(C)=O

{"ion_formed": "CC(=O)c1c(C(C)=[OH+])cccc1C(C)C", "atom": "O", "proton_affinity_kcal_per_mol": 214.1}